## Conformers, calculated (isolated molecules, atoms numbered as in the SMILES, hydrogens last, machine-learned potential, ±0.004 eV)

### CC(=O)[C@]1(OC(F)(F)F)N(C(=O)O)CNCCC1(F)F

conformer: shape | ΔE (eV)
1: C1-C2-C4-O5 -7°; C2-C4-O5-C6 -143°; C4-O5-C6-F7 70°; C4-N10-C11-O12 -168°; N10-C11-O13-H24 -176° | 0.000
2: C1-C2-C4-O5 -11°; C2-C4-O5-C6 -175°; C4-O5-C6-F7 -99°; C4-N10-C11-O12 3°; N10-C11-O13-H24 -180° | 0.009
3: C1-C2-C4-O5 -7°; C2-C4-O5-C6 -145°; C4-O5-C6-F7 -48°; C4-N10-C11-O12 0°; N10-C11-O13-H24 -179° | 0.174
4: C1-C2-C4-O5 -9°; C2-C4-O5-C6 78°; C4-O5-C6-F7 -134°; C4-N10-C11-O12 -1°; N10-C11-O13-H24 180° | 0.195
5: C1-C2-C4-O5 173°; C2-C4-O5-C6 62°; C4-O5-C6-F7 129°; C4-N10-C11-O12 -7°; N10-C11-O13-H24 180° | 0.292

### O=C[C@H](/C=C\CCl)c1ccc(F)cc1

1: O1-C2-C3-C4 7°; C2-C3-C4-C5 169°; C4-C5-C6-Cl7 -84°; C2-C3-C8-C9 -98° | 0.000
2: O1-C2-C3-C4 2°; C2-C3-C4-C5 -180°; C4-C5-C6-Cl7 115°; C2-C3-C8-C9 84° | 0.000
3: O1-C2-C3-C4 5°; C2-C3-C4-C5 124°; C4-C5-C6-Cl7 90°; C2-C3-C8-C9 -136° | 0.006
4: O1-C2-C3-C4 -106°; C2-C3-C4-C5 81°; C4-C5-C6-Cl7 103°; C2-C3-C8-C9 -112° | 0.016
5: O1-C2-C3-C4 -124°; C2-C3-C4-C5 125°; C4-C5-C6-Cl7 112°; C2-C3-C8-C9 -45° | 0.026